Calculated geometry of CCN([C@@H](N)c1ccncn1)[C@]1(N)CCOC1, C11H19N5O (gas phase, Å, at the energy minimum)

36
C11H19N5O
C 1.402 -1.489 2.547
C 1.675 -1.322 1.062
N 0.630 -0.526 0.407
C 0.849 0.903 0.594
N 1.647 1.535 -0.451
C -0.460 1.653 0.781
C -1.489 1.104 1.543
C -2.620 1.877 1.722
N -2.750 3.100 1.190
C -1.709 3.527 0.487
N -0.565 2.874 0.260
C 0.355 -0.962 -0.958
N 1.575 -1.055 -1.762
C -0.761 -0.154 -1.638
C -1.236 -1.115 -2.722
O -0.915 -2.436 -2.262
C -0.315 -2.337 -0.979
H 1.349 -0.529 3.062
H 0.454 -2.004 2.701
H 2.194 -2.071 3.018
H 1.705 -2.298 0.587
H 2.669 -0.888 0.901
H 1.343 0.983 1.569
H 2.632 1.441 -0.251
H 1.414 2.520 -0.490
H -1.398 0.110 1.954
H -3.458 1.517 2.304
H -1.791 4.513 0.049
H 1.848 -0.127 -2.060
H 1.403 -1.625 -2.581
H -1.565 0.031 -0.927
H -0.408 0.796 -2.031
H -0.719 -0.952 -3.669
H -2.309 -1.045 -2.898
H 0.387 -3.163 -0.879
H -1.063 -2.387 -0.182

Rotational constants (GHz): 0.670, 0.366, 0.314